## Reaction enthalpies from bond strengths (calculated, isolated molecules, 298.15 K, bond dissociation enthalpies in kcal/mol, machine-learned potential, ±0.4 kcal/mol)

C=C(C)CBCC + [H][H] (hydrogen) → BCC + C=C(C)C (isobutene): ΔH 0.8 kcal/mol
  broken: B-C in C=C(C)CBCC 89.6, H-H in [H][H] (hydrogen) 104.1
  formed: B-H in BCC 103.9, C-H in C=C(C)C (isobutene) 89.0